## Conformers, calculated (gas phase, atoms numbered as in the SMILES, hydrogens last, machine-learned potential, ±0.004 eV)

### C=C[C@@H](CC(=O)O)S/C=C\N

conformer: shape | ΔE (eV)
1: C1-C2-C3-C4 130°; C2-C3-C4-C5 -167°; C3-C4-C5-O6 17°; C4-C5-O7-H18 -178°; C2-C3-S8-C9 76°; hydrogen bond N11-H···O6 2.20 Å | 0.000
2: C1-C2-C3-C4 -1°; C2-C3-C4-C5 -168°; C3-C4-C5-O6 23°; C4-C5-O7-H18 -178°; C2-C3-S8-C9 78°; hydrogen bond N11-H···O6 2.10 Å | 0.055
3: C1-C2-C3-C4 -14°; C2-C3-C4-C5 -59°; C3-C4-C5-O6 132°; C4-C5-O7-H18 -180°; C2-C3-S8-C9 -63° | 0.096
4: C1-C2-C3-C4 114°; C2-C3-C4-C5 58°; C3-C4-C5-O6 95°; C4-C5-O7-H18 179°; C2-C3-S8-C9 166°; hydrogen bond N11-H···O6 2.08 Å | 0.110
5: C1-C2-C3-C4 122°; C2-C3-C4-C5 -174°; C3-C4-C5-O6 28°; C4-C5-O7-H18 -178°; C2-C3-S8-C9 125° | 0.159

### C=C[C@@H](CC(=O)O)S/C=C\O

1: C1-C2-C3-C4 127°; C2-C3-C4-C5 -168°; C3-C4-C5-O6 11°; C4-C5-O7-H18 -179°; C2-C3-S8-C9 82°; hydrogen bond O11-H···O6 2.00 Å | 0.000
2: C1-C2-C3-C4 -2°; C2-C3-C4-C5 -169°; C3-C4-C5-O6 13°; C4-C5-O7-H18 -178°; C2-C3-S8-C9 82°; hydrogen bond O11-H···O6 1.96 Å | 0.043
3: C1-C2-C3-C4 128°; C2-C3-C4-C5 -178°; C3-C4-C5-O6 -146°; C4-C5-O7-H18 177°; C2-C3-S8-C9 76° | 0.089
4: C1-C2-C3-C4 -4°; C2-C3-C4-C5 -167°; C3-C4-C5-O6 34°; C4-C5-O7-H18 -178°; C2-C3-S8-C9 74° | 0.119
5: C1-C2-C3-C4 -10°; C2-C3-C4-C5 -63°; C3-C4-C5-O6 132°; C4-C5-O7-H18 -180°; C2-C3-S8-C9 165° | 0.129

### C=C[C@@H](CC(=O)O)S/C=C/[Si](C)(C)C

1: C1-C2-C3-C4 -8°; C2-C3-C4-C5 -168°; C3-C4-C5-O6 35°; C4-C5-O7-H21 -178°; C2-C3-S8-C9 -61° | 0.000
2: C1-C2-C3-C4 119°; C2-C3-C4-C5 -72°; C3-C4-C5-O6 -26°; C4-C5-O7-H21 177°; C2-C3-S8-C9 62° | 0.006
3: C1-C2-C3-C4 125°; C2-C3-C4-C5 -60°; C3-C4-C5-O6 125°; C4-C5-O7-H21 -180°; C2-C3-S8-C9 65° | 0.021
4: C1-C2-C3-C4 127°; C2-C3-C4-C5 -168°; C3-C4-C5-O6 40°; C4-C5-O7-H21 -178°; C2-C3-S8-C9 67° | 0.024
5: C1-C2-C3-C4 124°; C2-C3-C4-C5 -176°; C3-C4-C5-O6 -130°; C4-C5-O7-H21 180°; C2-C3-S8-C9 66° | 0.046

### C=C[C@@H](CC(=O)O)S/C=C\[Si](C)(C)C

1: C1-C2-C3-C4 127°; C2-C3-C4-C5 -168°; C3-C4-C5-O6 30°; C4-C5-O7-H21 -177°; C2-C3-S8-C9 69° | 0.000
2: C1-C2-C3-C4 124°; C2-C3-C4-C5 -60°; C3-C4-C5-O6 123°; C4-C5-O7-H21 180°; C2-C3-S8-C9 65° | 0.015
3: C1-C2-C3-C4 -8°; C2-C3-C4-C5 -64°; C3-C4-C5-O6 131°; C4-C5-O7-H21 -180°; C2-C3-S8-C9 163° | 0.024
4: C1-C2-C3-C4 -9°; C2-C3-C4-C5 -64°; C3-C4-C5-O6 131°; C4-C5-O7-H21 -179°; C2-C3-S8-C9 161° | 0.024
5: C1-C2-C3-C4 119°; C2-C3-C4-C5 -169°; C3-C4-C5-O6 30°; C4-C5-O7-H21 -179°; C2-C3-S8-C9 -68° | 0.039